Conformers, calculated (gas phase, atoms numbered as in the SMILES, hydrogens last, ±0.004 eV)

**CC[C@H]1[C@@H]2C=CC=C[C@@H]21**

| conformer | shape | ΔE (eV) |
| --- | --- | --- |
| 1 | C1-C2-C3-C4 82° | 0.000 |
| 2 | C1-C2-C3-C4 -48° | 0.074 |

**CC(C)(C)Cc1cccc(-c2ccc(F)cc2)c1**

| conformer | shape | ΔE (eV) |
| --- | --- | --- |
| 1 | C1-C2-C5-C6 60°; C2-C5-C6-C7 -92°; C9-C10-C11-C12 141° | 0.000 |
| 2 | C1-C2-C5-C6 61°; C2-C5-C6-C7 -90°; C9-C10-C11-C12 39° | 0.004 |
| 3 | C1-C2-C5-C6 -62°; C2-C5-C6-C7 91°; C9-C10-C11-C12 -86° | 0.098 |

**CO[C@@](O)(C[SiH3])[N+](=O)[O-]**

| conformer | shape | ΔE (eV) |
| --- | --- | --- |
| 1 | C1-O2-C3-O4 51°; O2-C3-O4-H13 -108°; O2-C3-C5-Si6 -60°; O2-C3-N7-O8 116°; hydrogen bond O4-H···O8 1.87 Å | 0.000 |
| 2 | C1-O2-C3-O4 49°; O2-C3-O4-H13 -98°; O2-C3-C5-Si6 -178°; O2-C3-N7-O8 108°; hydrogen bond O4-H···O8 1.90 Å | 0.021 |
| 3 | C1-O2-C3-O4 49°; O2-C3-O4-H13 -136°; O2-C3-C5-Si6 54°; O2-C3-N7-O8 137°; hydrogen bond O4-H···O8 1.91 Å | 0.039 |
| 4 | C1-O2-C3-O4 177°; O2-C3-O4-H13 -59°; O2-C3-C5-Si6 -55°; O2-C3-N7-O8 76° | 0.063 |
| 5 | C1-O2-C3-O4 -68°; O2-C3-O4-H13 -65°; O2-C3-C5-Si6 178°; O2-C3-N7-O8 89° | 0.088 |

**Nc1ccc(BCC2CCC2)cc1**

| conformer | shape | ΔE (eV) |
| --- | --- | --- |
| 1 | H14-N1-C2-C3 24°; C4-C5-B6-C7 0°; C5-B6-C7-C8 115°; B6-C7-C8-C9 -71° | 0.000 |
| 2 | H14-N1-C2-C3 -24°; C4-C5-B6-C7 -1°; C5-B6-C7-C8 112°; B6-C7-C8-C9 64° | 0.018 |
| 3 | H14-N1-C2-C3 159°; C4-C5-B6-C7 178°; C5-B6-C7-C8 107°; B6-C7-C8-C9 46° | 0.062 |
| 4 | H14-N1-C2-C3 24°; C4-C5-B6-C7 179°; C5-B6-C7-C8 -179°; B6-C7-C8-C9 52° | 0.088 |
| 5 | H14-N1-C2-C3 0°; C4-C5-B6-C7 -1°; C5-B6-C7-C8 -179°; B6-C7-C8-C9 -171° | 0.113 |

**NCCSCc1ccc(F)cc1**

| conformer | shape | ΔE (eV) |
| --- | --- | --- |
| 1 | H13-N1-C2-C3 177°; N1-C2-C3-S4 -63°; C2-C3-S4-C5 -71°; C3-S4-C5-C6 -58°; S4-C5-C6-C7 115° | 0.000 |
| 2 | H13-N1-C2-C3 171°; N1-C2-C3-S4 59°; C2-C3-S4-C5 -92°; C3-S4-C5-C6 -57°; S4-C5-C6-C7 108° | 0.011 |
| 3 | H13-N1-C2-C3 -59°; N1-C2-C3-S4 179°; C2-C3-S4-C5 -69°; C3-S4-C5-C6 -54°; S4-C5-C6-C7 -64° | 0.024 |
| 4 | H13-N1-C2-C3 -65°; N1-C2-C3-S4 60°; C2-C3-S4-C5 91°; C3-S4-C5-C6 -60°; S4-C5-C6-C7 112° | 0.025 |
| 5 | H13-N1-C2-C3 -60°; N1-C2-C3-S4 -59°; C2-C3-S4-C5 -92°; C3-S4-C5-C6 60°; S4-C5-C6-C7 66° | 0.031 |

**N[C@@H](C[SiH3])[C@@H]1CO1**

| conformer | shape | ΔE (eV) |
| --- | --- | --- |
| 1 | H8-N1-C2-C3 -62°; N1-C2-C3-Si4 -50°; N1-C2-C5-C6 137° | 0.000 |
| 2 | H8-N1-C2-C3 179°; N1-C2-C3-Si4 179°; N1-C2-C5-C6 141° | 0.022 |
| 3 | H8-N1-C2-C3 -178°; N1-C2-C3-Si4 42°; N1-C2-C5-C6 142° | 0.029 |
| 4 | H8-N1-C2-C3 56°; N1-C2-C3-Si4 66°; N1-C2-C5-C6 24° | 0.053 |
| 5 | H8-N1-C2-C3 56°; N1-C2-C3-Si4 -170°; N1-C2-C5-C6 23° | 0.060 |